**Isomers, calculated (gas phase, 298.15 K)**

C9H13FO2 (±0.2 kcal/mol)

isomer: ΔH relative to the lowest isomer listed (kcal/mol)
O=C(/C=C(/O)CF)CC1CCC1: 7.0
O=C(/C=C(\O)CF)CC1CCC1: 0.0

C5H11FN2O2S (±0.5 kcal/mol)

CS(=O)(=O)N1CCN(F)CC1: 50.1
NS(=O)(=O)[C@@H]1NCCC[C@@H]1F: 0.0